**Heart cut from silicon carbide, C15H36Si18, heated, 1.5 ps at each temperature, calculated**

temperature (K): 300, 700, 1100, 1600, 2200
bonds left from before heating: 100%, 100%, 100%, 100%, 100%
pieces: 1, 1, 1, 1, 1
outcome: holds its shape, holds its shape, holds its shape, holds its shape, holds its shape

* * *

**Tree cut from silver, Ag22, heated, 1.5 ps at each temperature**

temperature (K),bonds left from before heating,pieces,outcome
300,100%,1,bends but holds
700,99%,1,bends but holds
1100,89%,1,bends but holds
1600,65%,1,loses its order
2200,50%,1,loses its order

Relaxed (Å):
Ag -2.07 -4.12 6.31
Ag -1.36 -2.89 3.94
Ag -1.05 -2.63 8.47
Ag -2.28 -0.07 3.62
Ag -2.13 -1.38 6.11
Ag -2.18 -0.00 8.54
Ag 0.16 2.26 4.01
Ag -1.45 1.26 6.04
Ag -0.34 3.71 6.26
Ag -0.44 -1.54 1.83
Ag 0.42 -2.99 6.05
Ag 0.36 -0.71 10.04
Ag 0.93 0.73 1.92
Ag 0.23 -0.50 4.43
Ag 0.21 -0.47 7.39
Ag 1.62 -2.62 3.57
Ag 1.82 -2.53 8.39
Ag 1.52 1.65 6.34
Ag 2.51 -1.23 5.95
Ag 2.71 0.77 3.98
Ag 2.61 0.15 8.48
Ag 4.21 0.85 6.30